Calculated positions (Å), relaxed molecules. Atoms in the order of the SMILES, hydrogens last

atom x y z
C1 -0.761 3.335 0.168
Si2 0.734 2.380 -0.411
C3 1.223 2.942 -2.127
C4 2.166 2.620 0.764
C5 0.321 0.534 -0.492
N6 -0.677 0.306 -1.547
C7 -0.243 0.027 0.842
C8 -0.521 -1.451 0.812
C9 -1.809 -1.936 0.588
C10 -2.056 -3.300 0.510
C11 -1.002 -4.202 0.656
C12 -1.246 -5.613 0.573
N13 -1.441 -6.752 0.502
C14 0.294 -3.733 0.884
C15 0.524 -2.368 0.958
H16 -1.011 3.101 1.204
H17 -1.626 3.094 -0.451
H18 -0.585 4.410 0.105
H19 2.050 2.348 -2.521
H20 1.544 3.985 -2.114
H21 0.388 2.869 -2.824
H22 2.472 3.667 0.792
H23 3.033 2.032 0.458
H24 1.907 2.327 1.783
H25 1.259 -0.013 -0.676
H26 -0.325 0.620 -2.443
H27 -0.870 -0.684 -1.646
H28 -1.166 0.565 1.065
H29 0.472 0.241 1.639
H30 -2.625 -1.236 0.473
H31 -3.056 -3.671 0.338
H32 1.104 -4.437 1.002
H33 1.528 -2.005 1.136

SMILES: C[Si](C)(C)[C@H](N)Cc1ccc(C#N)cc1

atom x y z
O1 -2.457 -0.593 1.643
O2 -1.062 -0.363 1.925
C3 -0.364 -0.165 0.756
C4 0.996 0.075 0.944
C5 1.804 0.281 -0.162
C6 1.266 0.249 -1.447
C7 -0.090 0.006 -1.611
C8 -0.921 -0.205 -0.512
H9 -2.838 0.176 2.083
H10 1.396 0.093 1.947
H11 2.859 0.467 -0.019
H12 1.900 0.410 -2.307
H13 -0.516 -0.027 -2.603
H14 -1.972 -0.404 -0.638

SMILES: OOc1ccccc1

atom x y z
C1 1.965 -0.869 0.213
C2 0.725 -0.356 0.235
C3 0.453 0.857 -0.541
C4 -0.722 1.503 -0.558
O5 -1.026 2.631 -1.240
C6 0.015 3.191 -2.017
C7 -0.406 -0.997 1.011
C8 0.066 -1.948 2.102
C9 -1.357 -1.732 0.062
H10 2.235 -1.751 0.772
H11 2.743 -0.402 -0.377
H12 1.284 1.238 -1.121
H13 -1.582 1.165 0.000
H14 -0.400 4.075 -2.487
H15 0.862 3.470 -1.388
H16 0.350 2.488 -2.782
H17 -0.962 -0.193 1.500
H18 0.767 -1.466 2.782
H19 0.553 -2.827 1.676
H20 -0.789 -2.298 2.682
H21 -0.838 -2.573 -0.397
H22 -1.717 -1.086 -0.736
H23 -2.218 -2.119 0.608

SMILES: C=C(/C=C/OC)C(C)C

atom x y z
C1 1.483 0.853 0.439
S2 0.590 -0.578 1.071
C3 -0.273 -1.047 -0.437
N4 -1.241 -0.058 -0.930
N5 -2.175 0.156 -0.149
N6 -3.068 0.433 0.490
H7 0.788 1.602 0.068
H8 2.048 1.267 1.270
H9 2.169 0.556 -0.351
H10 0.438 -1.183 -1.246
H11 -0.758 -2.001 -0.225

SMILES: CSCN=[N+]=[N-]